# Calculated enthalpies of isomers (isolated molecules, 298.15 K)

## C11H16F5N5OS (±0.014 eV)

| isomer | ΔH relative to the lowest isomer listed (eV) |
| --- | --- |
| CC[C@]1(NCC(F)(F)c2nnc(C(F)(F)F)s2)NC[C@@H](OC)N1 | 0.000 |
| CC[C@]1(NCC(F)(F)c2nnc(C(F)(F)F)s2)NC[C@H](OC)N1 | 0.069 |

## C7H12O2 (±0.008 eV)

| isomer | ΔH relative to the lowest isomer listed (eV) |
| --- | --- |
| C=C[C@H]1C[C@@H](CO)CO1 | 0.051 |
| C=C[C@H]1C[C@H](CO)CO1 | 0.000 |

## C10H12N2O2 (±0.03 eV)

| isomer | ΔH relative to the lowest isomer listed (eV) |
| --- | --- |
| COCC[C@](O)(C#N)c1ccncc1 | 1.314 |
| N#Cc1ccc(C[C@H](O)[C@H](N)O)cc1 | 0.336 |
| N#Cc1ccc([C@H](O)[C@H](O)CN)cc1 | 0.521 |
| N#CCC(O)(O)Cc1ccc(N)cc1 | 0.000 |
| N#CC[C@H](O)[C@@H](O)c1ccc(N)cc1 | 0.362 |
| COC[C@](O)(C#N)c1ccc(N)cc1 | 1.082 |
| N#Cc1ccc(C[C@](N)(O)CO)cc1 | 0.277 |
| N#C[C@](O)(CO)Cc1ccc(N)cc1 | 0.536 |
| N#C[C@H](O)[C@H](O)Cc1ccc(N)cc1 | 0.537 |
| N#CCCC(O)(O)c1ccc(N)cc1 | 0.058 |
| N#CC[C@](N)(O)COc1ccccc1 | 0.667 |
| CO[C@](O)(CN)c1ccc(C#N)cc1 | 0.610 |